# Tautomers (computed, gas phase, 298.15 K, machine-learned potential, ±3 kJ/mol)

| tautomer A | tautomer B | ΔH (A to B) (kJ/mol) | ΔG (A to B) (kJ/mol) |
| --- | --- | --- | --- |
| N#CCC=Cc1cccc(C(=N)O)c1 | N#CCC=Cc1cccc(C(N)=O)c1 | -48.4 | -49.5 |